# Calculated geometry (gas phase, Å, at the energy minimum)

27
C11H13NO2
C -1.49 -0.45 -0.04
C 2.48 -1.36 -1.49
H -0.02 0.89 -1.92
N 3.79 -1.61 -1.90
H -4.84 0.92 2.61
C -0.99 2.95 1.27
H 4.01 -1.25 -2.82
H -1.96 3.17 1.73
C 1.78 -0.26 -1.98
C 1.87 -2.17 -0.53
C 0.59 -1.87 -0.08
H -1.94 -1.34 0.39
H 2.24 0.38 -2.73
H 4.08 -2.57 -1.81
H -2.14 -0.08 -0.83
C -2.77 0.75 1.70
H 0.13 -2.51 0.66
H -0.70 3.78 0.63
C -0.12 -0.77 -0.57
H -0.25 2.79 2.04
H 2.40 -3.02 -0.13
C -3.87 0.84 2.18
C -1.44 0.63 1.06
O -1.09 1.82 0.41
C 0.50 0.03 -1.53
H 0.28 0.02 1.62
O -0.53 0.30 2.07
SMILES: C#C[C@@](O)(Cc1ccc(N)cc1)OC